## Effects of one substituent (calculated, isolated molecules, 298.15 K, from a machine-learned potential, ±3 kJ/mol)

### Bond dissociation enthalpy

substituent,molecule,product,bond dissociation enthalpy (kJ/mol)
amino,CN(CCO)C(=O)CN,CN(CCO)C(=O)[CH]N + [H],336.1
hydroxy,CN(CCO)C(=O)CO,CN(CCO)C(=O)[CH]O + [H],354.0
propynyl,CC#CCC(=O)N(C)CCO,CC#C[CH]C(=O)N(C)CCO + [H],361.6
phenyl,CN(CCO)C(=O)Cc1ccccc1,CN(CCO)C(=O)[CH]c1ccccc1 + [H],362.5
formyl,CN(CCO)C(=O)CC=O,CN(CCO)C(=O)[CH]C=O + [H],384.4
isopropyl,CC(C)CC(=O)N(C)CCO,CC(C)[CH]C(=O)N(C)CCO + [H],395.7
carbamoyl,CN(CCO)C(=O)CC(N)=O,CN(CCO)C(=O)[CH]C(N)=O + [H],396.6
fluoro,CN(CCO)C(=O)CF,CN(CCO)C(=O)[CH]F + [H],396.8
bromo,CN(CCO)C(=O)CBr,CN(CCO)C(=O)[CH]Br + [H],398.2
hydroxymethyl,CN(CCO)C(=O)CCO,CN(CCO)C(=O)[CH]CO + [H],403.9
nitro,CN(CCO)C(=O)C[N+](=O)[O-],CN(CCO)C(=O)[CH][N+](=O)[O-] + [H],405.5
methoxycarbonyl,COC(=O)CC(=O)N(C)CCO,COC(=O)[CH]C(=O)N(C)CCO + [H],407.3

substituent,molecule,product,bond dissociation enthalpy (kJ/mol)
isopropyl,C=Cc1cccc2ccc(C(C)C)cc12,C=Cc1cccc2[c]cc(C(C)C)cc12 + [H],471.7
cyclopropyl,C=Cc1cccc2ccc(C3CC3)cc12,C=Cc1cccc2[c]cc(C3CC3)cc12 + [H],472.0
H,C=Cc1cccc2ccccc12,C=Cc1cccc2[c]cccc12 + [H],472.7
methoxy,C=Cc1cccc2ccc(OC)cc12,C=Cc1cccc2[c]cc(OC)cc12 + [H],473.1
formyl,C=Cc1cccc2ccc(C=O)cc12,C=Cc1cccc2[c]cc(C=O)cc12 + [H],473.1
carbamoyl,C=Cc1cccc2ccc(C(N)=O)cc12,C=Cc1cccc2[c]cc(C(N)=O)cc12 + [H],473.4
ethynyl,C#Cc1ccc2cccc(C=C)c2c1,C#Cc1c[c]c2cccc(C=C)c2c1 + [H],473.7
chloro,C=Cc1cccc2ccc(Cl)cc12,C=Cc1cccc2[c]cc(Cl)cc12 + [H],473.8
acetoxy,C=Cc1cccc2ccc(OC(C)=O)cc12,C=Cc1cccc2[c]cc(OC(C)=O)cc12 + [H],474.0
methylsulfonyl,C=Cc1cccc2ccc(S(C)(=O)=O)cc12,C=Cc1cccc2[c]cc(S(C)(=O)=O)cc12 + [H],474.4
trifluoromethyl,C=Cc1cccc2ccc(C(F)(F)F)cc12,C=Cc1cccc2[c]cc(C(F)(F)F)cc12 + [H],475.0
nitro,C=Cc1cccc2ccc([N+](=O)[O-])cc12,C=Cc1cccc2[c]cc([N+](=O)[O-])cc12 + [H],475.7

### Imine formation with methylamine with CN

substituent,molecule,product,reaction enthalpy (kJ/mol)
carboxy,NC(=O)c1cccc(C(=O)CC(=O)O)c1,CN=C(CC(=O)O)c1cccc(C(N)=O)c1 + O,-9.1
nitro,NC(=O)c1cccc(C(=O)C[N+](=O)[O-])c1,CN=C(C[N+](=O)[O-])c1cccc(C(N)=O)c1 + O,-9.0
chloro,NC(=O)c1cccc(C(=O)CCl)c1,CN=C(CCl)c1cccc(C(N)=O)c1 + O,-6.9
trifluoromethyl,NC(=O)c1cccc(C(=O)CC(F)(F)F)c1,CN=C(CC(F)(F)F)c1cccc(C(N)=O)c1 + O,-5.5
vinyl,C=CCC(=O)c1cccc(C(N)=O)c1,C=CCC(=NC)c1cccc(C(N)=O)c1 + O,-5.1
H,CC(=O)c1cccc(C(N)=O)c1,CN=C(C)c1cccc(C(N)=O)c1 + O,-0.5
isopropyl,CC(C)CC(=O)c1cccc(C(N)=O)c1,CN=C(CC(C)C)c1cccc(C(N)=O)c1 + O,-0.3
methoxy,COCC(=O)c1cccc(C(N)=O)c1,CN=C(COC)c1cccc(C(N)=O)c1 + O,-0.1
acetamido,CC(=O)NCC(=O)c1cccc(C(N)=O)c1,CN=C(CNC(C)=O)c1cccc(C(N)=O)c1 + O,1.2
aminomethyl,NCCC(=O)c1cccc(C(N)=O)c1,CN=C(CCN)c1cccc(C(N)=O)c1 + O,2.9
cyclopropyl,NC(=O)c1cccc(C(=O)CC2CC2)c1,CN=C(CC1CC1)c1cccc(C(N)=O)c1 + O,3.3
methyl,CCC(=O)c1cccc(C(N)=O)c1,CCC(=NC)c1cccc(C(N)=O)c1 + O,3.4